## Calculated bond lengths and angles of C/C=C\C=C/Cl (gas phase, atoms numbered as in the SMILES, hydrogens last)

{"bond": "C1-C2", "length_angstrom": 1.494}
{"bond": "C2=C3", "length_angstrom": 1.343}
{"bond": "C3-C4", "length_angstrom": 1.449}
{"bond": "C4=C5", "length_angstrom": 1.338}
{"bond": "C5-Cl6", "length_angstrom": 1.726}
{"bond": "C1-H7", "length_angstrom": 1.086}
{"bond": "C1-H8", "length_angstrom": 1.091}
{"bond": "C1-H9", "length_angstrom": 1.091}
{"bond": "C2-H10", "length_angstrom": 1.084}
{"bond": "C3-H11", "length_angstrom": 1.082}
{"bond": "C4-H12", "length_angstrom": 1.082}
{"bond": "C5-H13", "length_angstrom": 1.078}

{"angle": "C1-C2-C3", "value_degrees": 127.2}
{"angle": "C2-C3-C4", "value_degrees": 125.3}
{"angle": "C3-C4-C5", "value_degrees": 125.7}
{"angle": "C4-C5-Cl6", "value_degrees": 123.8}